Computed positions (Å) and forces (kJ/mol/Å, ±0.9), distorted molecules. Atoms in the order of the SMILES, hydrogens last

CN(C)CN(C=O)CCCO

Energy above the relaxed shape: 592.9 kJ/mol

atom x y z Fx Fy Fz
C1 0.183 2.183 1.658 359.4 174.9 -146.2
N2 0.425 1.125 0.596 767.7 -258.1 1861.5
C3 1.839 0.704 0.617 -41.5 86.8 531.2
C4 0.014 1.346 -0.470 -1155.6 265.9 -1472.7
N5 -0.432 0.090 -1.195 841.5 351.6 -452.5
C6 0.430 -0.207 -2.329 -773.7 -697.6 58.5
O7 0.189 -1.216 -3.100 92.4 297.2 258.1
C8 -1.516 -0.596 -0.911 -124.1 -565.3 73.0
C9 -1.234 -2.102 -0.456 -5.5 184.5 4.0
C10 -0.207 -2.083 0.627 -304.8 -543.0 292.4
O11 -0.672 -1.403 1.836 102.8 -117.1 -143.4
H12 0.779 3.186 1.347 -110.8 -179.8 21.3
H13 -0.818 2.504 1.699 -128.6 -23.0 15.3
H14 0.677 2.015 2.633 -70.9 -75.0 -55.4
H15 2.008 -0.053 -0.060 25.9 -191.0 -103.6
H16 2.073 0.366 1.882 -30.4 80.2 -404.5
H17 2.444 1.548 0.323 50.9 42.0 20.6
H18 0.540 2.000 -1.157 43.9 20.1 -73.7
H19 -1.071 1.777 -0.300 163.6 26.6 -78.2
H20 1.078 0.443 -2.643 389.0 393.3 -85.8
H21 -2.137 -0.702 -1.716 -168.8 -2.8 -231.6
H22 -2.057 -0.231 -0.148 -163.4 186.2 265.3
H23 -0.747 -2.583 -1.262 12.4 -66.1 -107.0
H24 -2.158 -2.613 -0.200 -2.3 14.8 11.7
H25 0.715 -1.916 0.157 160.4 100.1 38.3
H26 -0.202 -3.284 1.041 49.5 299.2 -120.0
H27 -0.363 -0.544 1.634 21.1 195.5 23.4

Bond to hydrogen, length, relaxed length, force on H away from its neighbour:
C1–H12 1.207 1.099 -209.5
C1–H13 1.052 1.088 115.9
C1–H14 1.106 1.088 -69.1
C3–H15 1.030 1.088 212.8
C3–H16 1.330 1.088 -410.4
C3–H17 1.079 1.099 55.8
C4–H18 1.085 1.099 80.1
C4–H19 1.180 1.091 -152.0
C6–H20 0.970 1.102 551.2
C8–H21 1.022 1.091 285.2
C8–H22 1.004 1.089 357.3
C9–H23 1.057 1.089 117.3
C9–H24 1.086 1.091 -2.2
C10–H25 1.048 1.095 139.9
C10–H26 1.270 1.089 -321.8
O11–H27 0.935 0.971 181.5

Cc1ccc(/C=C\[C@H](O)OC(F)(F)F)cc1

Energy above the relaxed shape: 50.2 kJ/mol

atom x y z Fx Fy Fz
C1 4.248 0.967 -0.299 -0.6 187.1 105.6
C2 2.896 0.457 -0.603 -96.6 -60.3 230.2
C3 2.123 -0.115 0.474 64.8 24.6 -223.8
C4 0.876 -0.625 0.207 -103.9 -85.2 161.7
C5 0.303 -0.513 -1.069 -129.6 -76.6 40.5
C6 -1.072 -1.032 -1.377 72.2 45.0 -2.0
C7 -2.136 -1.045 -0.559 -73.6 -78.6 -181.4
C8 -2.196 -0.560 0.803 -14.8 180.0 163.1
O9 -1.937 -1.481 1.786 -129.4 -272.1 -38.1
O10 -3.564 0.008 0.982 78.4 -125.7 -68.2
C11 -3.680 1.003 1.838 121.7 114.2 -40.8
F12 -2.999 2.117 1.403 -26.3 -54.8 25.1
F13 -3.208 0.755 3.052 1.4 -15.4 21.5
F14 -4.932 1.330 1.915 -109.3 26.9 28.2
C15 1.047 0.053 -2.076 -72.8 -14.1 -45.8
C16 2.307 0.534 -1.831 108.3 73.2 -160.9
H17 4.180 1.941 0.324 7.9 -143.1 -89.2
H18 4.834 0.272 0.287 12.4 -17.8 1.6
H19 4.759 1.223 -1.205 46.3 6.5 -40.4
H20 2.578 -0.268 1.416 32.2 4.1 84.5
H21 0.331 -1.174 1.049 70.1 85.1 -136.1
H22 -1.212 -1.360 -2.414 -0.6 4.0 45.8
H23 -3.090 -1.433 -0.968 60.3 25.8 33.2
H24 -1.498 0.258 1.026 -16.2 -13.2 -38.7
H25 -2.419 -2.348 1.535 115.0 199.6 65.3
H26 0.617 0.114 -3.066 5.7 5.0 -7.0
H27 2.858 0.968 -2.688 -22.9 -24.2 66.1

Bond to hydrogen, length, relaxed length, force on H away from its neighbour:
C1–H17 1.158 1.091 -168.8
C1–H18 1.082 1.090 19.0
C1–H19 1.071 1.089 57.8
C3–H20 1.057 1.084 88.6
C4–H21 1.143 1.081 -174.5
C6–H22 1.097 1.084 -44.4
C7–H23 1.108 1.083 -73.2
C8–H24 1.098 1.086 -28.0
O9–H25 1.023 0.961 -239.3
C15–H26 1.081 1.083 4.4
C16–H27 1.107 1.082 -72.0

COC(=O)/C=C/C=C/C=C/Cl

Energy above the relaxed shape: 159.7 kJ/mol

atom x y z Fx Fy Fz
C1 -3.554 1.742 -2.643 -117.2 -251.1 -144.1
O2 -2.678 1.554 -1.562 -660.8 722.7 231.8
C3 -1.768 0.775 -1.516 395.4 -542.7 -351.7
O4 -1.563 0.068 -2.493 101.2 -100.1 -36.2
C5 -1.012 0.719 -0.323 60.4 13.6 232.2
C6 0.027 -0.135 -0.189 34.4 222.4 416.3
C7 0.867 -0.182 1.087 -265.6 141.4 -221.9
C8 1.912 -0.951 1.193 137.4 -302.0 -62.9
C9 2.682 -1.145 2.386 12.2 249.0 149.0
C10 3.744 -1.932 2.469 -18.4 87.6 246.1
Cl11 4.722 -2.096 3.913 -40.0 22.1 -42.7
H12 -4.325 2.520 -2.513 64.1 -46.7 86.4
H13 -4.043 0.711 -2.885 65.3 182.9 43.8
H14 -3.001 2.001 -3.518 52.7 10.8 -53.9
H15 -1.431 1.384 0.480 94.7 -81.3 -51.1
H16 0.420 -0.745 -0.904 33.9 -139.3 -224.9
H17 0.623 0.492 1.872 -34.5 44.9 57.9
H18 2.121 -1.689 0.394 -4.0 62.7 23.8
H19 2.491 -0.389 3.217 14.5 -128.6 -88.1
H20 4.057 -2.576 1.754 74.4 -168.2 -209.8

Bond to hydrogen, length, relaxed length, force on H away from its neighbour:
C1–H12 1.103 1.084 -67.6
C1–H13 1.166 1.087 -198.1
C1–H14 1.067 1.087 74.1
C5–H15 1.124 1.081 -119.9
C6–H16 1.019 1.085 254.3
C7–H17 1.063 1.085 79.1
C8–H18 1.108 1.084 -59.7
C9–H19 1.140 1.084 -152.0
C10–H20 1.012 1.079 278.3

CN(C)/C=C/O[Si](C)(C)C

Energy above the relaxed shape: 793.6 kJ/mol

atom x y z Fx Fy Fz
C1 3.087 0.633 -2.152 334.3 -845.7 279.5
N2 2.695 -0.376 -0.923 197.0 -72.3 -235.0
C3 2.479 -1.837 -1.344 -137.4 431.7 98.2
C4 1.765 0.099 -0.093 -219.6 -137.2 108.7
C5 0.764 -0.550 0.614 1129.3 714.0 -454.5
O6 0.035 0.166 1.227 -742.9 510.3 758.8
Si7 -1.587 0.161 1.200 -222.5 526.4 -132.3
C8 -2.441 0.960 2.744 969.9 -308.3 255.6
C9 -1.712 1.696 -0.177 -365.5 48.1 187.3
C10 -2.483 -1.320 0.507 -343.0 511.0 -72.9
H11 2.273 0.580 -2.696 -345.2 -46.5 -358.2
H12 3.062 1.514 -1.726 134.9 434.9 193.8
H13 4.026 -0.033 -2.506 -188.1 270.8 23.4
H14 3.299 -2.014 -1.938 139.9 -119.9 -134.9
H15 1.497 -1.855 -1.806 -6.8 -44.7 -63.1
H16 2.409 -2.357 -0.437 34.3 -109.4 105.7
H17 1.666 1.124 -0.006 42.3 216.6 24.6
H18 0.617 -1.371 0.361 -281.1 -1320.7 -288.6
H19 -3.352 1.165 2.637 -720.5 146.3 -107.0
H20 -2.336 0.034 3.586 -26.1 282.0 -152.8
H21 -1.837 1.970 3.016 -122.1 -256.5 -26.9
H22 -1.176 1.185 -0.978 -34.6 81.6 -69.5
H23 -3.023 1.902 -0.342 373.9 -91.0 -16.7
H24 -1.395 2.795 0.085 -0.5 -236.4 -39.4
H25 -3.695 -0.972 0.469 344.0 -115.2 -7.6
H26 -2.029 -1.529 -0.401 29.7 -84.1 -170.9
H27 -2.297 -1.934 1.253 26.7 -385.5 294.7

Bond to hydrogen, length, relaxed length, force on H away from its neighbour:
C1–H11 0.980 1.098 487.8
C1–H12 0.979 1.087 472.3
C1–H13 1.204 1.089 -303.3
C3–H14 1.028 1.087 210.2
C3–H15 1.085 1.100 33.8
C3–H16 1.048 1.089 143.5
C4–H17 1.033 1.083 212.9
C5–H18 0.872 1.082 1375.2
C8–H19 0.940 1.090 742.4
C8–H20 1.256 1.090 -312.5
C8–H21 1.208 1.091 -281.6
C9–H22 1.091 1.091 -4.2
C9–H23 1.337 1.091 -378.5
C9–H24 1.173 1.091 -230.3
C10–H25 1.262 1.092 -362.0
C10–H26 1.036 1.090 179.7
C10–H27 0.984 1.090 469.0

NC(=O)c1nccc(C2CC2)n1

Energy above the relaxed shape: 845.8 kJ/mol

atom x y z Fx Fy Fz
N1 -0.254 -0.473 -3.729 -31.8 -41.8 -1303.1
C2 -0.696 -0.704 -2.682 -244.0 -314.1 1646.2
O3 -1.555 -1.344 -2.138 -473.8 -267.4 -237.4
C4 0.101 -0.268 -1.459 47.0 236.9 -462.0
N5 0.964 0.509 -1.963 937.2 501.9 265.3
C6 1.979 1.150 -0.916 -586.8 -223.4 14.3
C7 1.571 1.039 0.509 342.1 234.1 -499.5
C8 0.387 0.485 0.730 -286.4 -550.8 -11.9
C9 0.083 0.086 2.167 17.0 169.1 -71.4
C10 -1.403 -0.053 2.516 219.4 -430.0 -1413.9
C11 -0.718 -1.248 2.412 360.5 -34.9 598.9
N12 -0.346 -0.265 -0.308 -50.0 93.2 797.5
H13 0.528 0.045 -3.835 269.6 187.0 -56.0
H14 -0.855 -0.857 -4.465 93.7 51.4 -37.3
H15 2.695 1.836 -1.279 75.5 19.3 -43.8
H16 2.190 1.583 1.214 -20.2 -38.6 28.5
H17 0.902 0.656 2.858 -236.4 -195.8 -105.5
H18 -1.780 0.501 3.050 -602.0 820.0 1132.4
H19 -2.157 0.194 1.573 220.9 -70.9 144.0
H20 -0.477 -1.510 3.551 -6.5 -50.2 -255.2
H21 -0.731 -2.007 1.710 -45.0 -94.9 -130.2

Bond to hydrogen, length, relaxed length, force on H away from its neighbour:
N1–H13 0.944 1.004 332.2
N1–H14 1.025 1.001 -47.4
C6–H15 1.056 1.082 78.8
C7–H16 1.084 1.080 -12.4
C9–H17 1.214 1.080 -311.5
C10–H18 0.857 1.079 1500.8
C10–H19 1.232 1.080 -259.5
C11–H20 1.193 1.079 -233.9
C11–H21 1.034 1.079 158.6

C[C@H](N=O)C(=O)O

Energy above the relaxed shape: 23.3 kJ/mol

atom x y z Fx Fy Fz
C1 -0.556 1.273 0.641 566.6 33.8 43.8
C2 0.073 -0.115 0.382 -71.6 30.6 7.3
N3 1.575 -0.016 0.378 -12.6 23.1 -0.4
O4 2.081 -0.499 1.355 -4.2 -0.9 0.3
C5 -0.338 -0.636 -0.977 2.4 -4.4 -2.3
O6 -1.066 -0.076 -1.750 2.4 -4.0 3.1
O7 0.225 -1.833 -1.214 1.0 -0.1 0.6
H8 -0.177 1.603 1.641 -65.2 -20.8 -66.1
H9 -0.086 1.976 -0.091 -69.0 -44.1 44.0
H10 -1.553 1.265 0.575 -351.9 -5.7 -24.0
H11 -0.211 -0.835 1.150 3.0 -5.5 -1.9
H12 -0.054 -2.105 -2.097 -0.8 -2.0 -4.6

Bond to hydrogen, length, relaxed length, force on H away from its neighbour:
C1–H8 1.119 1.087 -87.3
C1–H9 1.118 1.089 -85.5
C1–H10 0.999 1.085 352.8
C2–H11 1.090 1.090 1.5
O7–H12 0.965 0.965 5.0